# Bond strengths (calculated, gas phase, 298.15 K, some bonds left out, ±0.5 kcal/mol)

## C=COCCC(=O)O

| bond | radicals formed | bond dissociation enthalpy (kcal/mol) |
| --- | --- | --- |
| C-H | [CH]=COCCC(=O)O + [H] | 113.2 |
| O-H | C=COCCC([O])=O + [H] | 110.2 |
| C-H | C=[C]OCCC(=O)O + [H] | 110.1 |
| C-O | C=COCC[C]=O + [OH] | 109.9 |
| C-O | [CH]=C + [O]CCC(=O)O | 101.4 |
| C-H | C=CO[CH]CC(=O)O + [H] | 97.6 |
| C-H | C=COC[CH]C(=O)O + [H] | 95.5 |
| C-C | [CH2]COC=C + O=[C]O | 93.4 |
| C-C | [CH2]OC=C + [CH2]C(=O)O | 85.0 |
| C-O | C=C[O] + [CH2]CC(=O)O | 65.8 |

## CC(O[N+](=O)[O-])C1CC1

| bond | radicals formed | bond dissociation enthalpy (kcal/mol) |
| --- | --- | --- |
| C-H | CC(O[N+](=O)[O-])C1[CH]C1 + [H] | 109.2 |
| C-H | CC(O[N+](=O)[O-])[C]1CC1 + [H] | 107.9 |
| C-H | [CH2]C(O[N+](=O)[O-])C1CC1 + [H] | 103.0 |
| C-O | C[CH]C1CC1 + [O][N+](=O)[O-] | 82.9 |
| N-O | CC([O])C1CC1 + O=[N+][O-] | 42.3 |

## CN(C)c1cscc1S

| bond | radicals formed | bond dissociation enthalpy (kcal/mol) |
| --- | --- | --- |
| C-H | CN(C)c1cs[c]c1S + [H] | 118.1 |
| C-H | CN(C)c1[c]scc1S + [H] | 117.6 |
| C-N | C[N]C + Sc1[c]csc1 | 98.5 |
| C-H | [CH2]N(C)c1cscc1S + [H] | 93.8 |
| C-S | CN(C)c1[c]csc1 + [SH] | 89.8 |
| S-H | CN(C)c1cscc1[S] + [H] | 78.8 |
| C-N | [CH3] + C[N]c1cscc1S | 66.1 |

## COCC1C=C1C

| bond | radicals formed | bond dissociation enthalpy (kcal/mol) |
| --- | --- | --- |
| C-H | COCC1[C]=C1C + [H] | 107.5 |
| C-C | COCC1[C]=C1 + [CH3] | 101.9 |
| C-H | COC[C]1C=C1C + [H] | 99.2 |
| C-H | [CH2]OCC1C=C1C + [H] | 95.8 |
| C-H | CO[CH]C1C=C1C + [H] | 92.7 |
| C-H | [CH2]C1=CC1COC + [H] | 87.0 |
| C-C | [CH2]OC + CC1=C[CH]1 | 86.5 |
| C-O | [CH3] + CC1=CC1C[O] | 83.3 |
| C-O | C[O] + [CH2]C1C=C1C | 81.4 |